Conformers, calculated (gas phase, atoms numbered as in the SMILES, hydrogens last, from a machine-learned potential, ±0.4 kJ/mol):

**CSc1cc(/N=C(\c2ccno2)N(C)C)cc(C(F)(F)F)c1**

conformer: shape | energy above the lowest (kJ/mol)
1: C1-S2-C3-C4 -7°; C4-C5-N6-C7 52°; N6-C7-C8-C9 56°; N6-C7-N13-C14 -1°; C16-C17-C18-F19 -161° | 0.00
2: C1-S2-C3-C4 6°; C4-C5-N6-C7 -52°; N6-C7-C8-C9 -56°; N6-C7-N13-C14 152°; C16-C17-C18-F19 62° | 0.01
3: C1-S2-C3-C4 -6°; C4-C5-N6-C7 58°; N6-C7-C8-C9 68°; N6-C7-N13-C14 168°; C16-C17-C18-F19 -179° | 3.26
4: C1-S2-C3-C4 -179°; C4-C5-N6-C7 58°; N6-C7-C8-C9 51°; N6-C7-N13-C14 0°; C16-C17-C18-F19 86° | 3.32
5: C1-S2-C3-C4 -178°; C4-C5-N6-C7 -126°; N6-C7-C8-C9 50°; N6-C7-N13-C14 0°; C16-C17-C18-F19 158° | 3.82

**CS(=O)(=O)N1CC[C@@H](Cc2ccccc2)CC1=O**

1: C1-S2-N5-C6 -133°; C7-C8-C9-C10 -64°; C8-C9-C10-C11 -74° | 0.00
2: C1-S2-N5-C6 111°; C7-C8-C9-C10 -65°; C8-C9-C10-C11 101° | 0.24
3: C1-S2-N5-C6 -133°; C7-C8-C9-C10 -179°; C8-C9-C10-C11 72° | 1.20
4: C1-S2-N5-C6 111°; C7-C8-C9-C10 60°; C8-C9-C10-C11 91° | 2.95

**O/N=C\c1cc(CC[C@@H]2CC[C@@H]3CCCC[C@H]3S2)nnc1O**

1: H23-O1-N2-C3 -179°; N2-C3-C4-C5 -5°; C5-C6-C7-C8 77°; C6-C7-C8-C9 -176°; C7-C8-C9-C10 -57°; C8 on C9 axial; C13 on C12 equatorial; C16 on C17 equatorial; C11 on C12 equatorial; S18 on C17 equatorial | 0.00
2: H23-O1-N2-C3 -179°; N2-C3-C4-C5 -7°; C5-C6-C7-C8 109°; C6-C7-C8-C9 -56°; C7-C8-C9-C10 78° | 13.69
3: H23-O1-N2-C3 -178°; N2-C3-C4-C5 -122°; C5-C6-C7-C8 46°; C6-C7-C8-C9 67°; C7-C8-C9-C10 51°; C8 on C9 axial; C13 on C12 equatorial; C16 on C17 equatorial; C11 on C12 equatorial; S18 on C17 equatorial | 16.10
4: H23-O1-N2-C3 178°; N2-C3-C4-C5 121°; C5-C6-C7-C8 142°; C6-C7-C8-C9 -54°; C7-C8-C9-C10 -50°; C8 on C9 axial; C13 on C12 equatorial; C16 on C17 equatorial; C11 on C12 equatorial; S18 on C17 equatorial | 16.72
5: H23-O1-N2-C3 179°; N2-C3-C4-C5 8°; C5-C6-C7-C8 137°; C6-C7-C8-C9 -82°; C7-C8-C9-C10 -180° | 20.46